Computed isomers (isolated molecules, 298.15 K):

C5H5ClN2S (±1.7 kJ/mol)

isomer,relative enthalpy (kJ/mol)
CSc1cnnc(Cl)c1,4.6
CSc1nnccc1Cl,0.0
CSc1cc(Cl)cnn1,0.3

C8H14F2O2S (±1 kJ/mol)

isomer,relative enthalpy (kJ/mol)
CS(=O)(=O)[C@@H]1CC[C@H](C(F)F)CC1,6.3
CS(=O)(=O)[C@@H]1CC[C@@H](C(F)F)CC1,0.0

C5H4F3NO (±0.8 kJ/mol)

isomer,relative enthalpy (kJ/mol)
C#C[C@H]1N[C@@H]1OC(F)(F)F,0.0
C#C[C@H]1N[C@H]1OC(F)(F)F,5.6

C15H26N4S (±1.3 kJ/mol)

isomer,relative enthalpy (kJ/mol)
c1[nH]nnc1S[C@H]1CCC[C@@H]1CCC[C@H]1CCCCN1,5.8
c1[nH]nnc1S[C@H]1CCC[C@H]1CCC[C@@H]1CCCCN1,2.2
c1[nH]nnc1S[C@H]1CCC[C@H]1CCC[C@H]1CCCCN1,7.5
c1[nH]nnc1S[C@H]1CCC[C@@H]1CCC[C@@H]1CCCCN1,0.0